# Bond strengths, computed (isolated molecules, 298.15 K, ±0.5 kcal/mol)

## C=CC1NC1C=O

bond: radicals formed | bond dissociation enthalpy (kcal/mol)
C-H: [CH]=CC1NC1C=O + hydrogen atom, [H] | 111.7
C-H: C=[C]C1NC1C=O + hydrogen atom, [H] | 109.6
C-C: vinyl radical, [CH]=C + O=CC1[CH]N1 | 108.0
C-H: C=CC1N[C]1C=O + hydrogen atom, [H] | 99.3
N-H: C=CC1[N]C1C=O + hydrogen atom, [H] | 98.4
C-H: C=C[C]1NC1C=O + hydrogen atom, [H] | 95.9
C-C: C=CC1[CH]N1 + formyl radical, [CH]=O | 91.9
C-H: C=CC1NC1[C]=O + hydrogen atom, [H] | 91.1

## COc1ccc(COC=O)cc1

C-H: COc1c[c]c(COC=O)cc1 + hydrogen atom, [H] | 112.7
C-H: COc1[c]cc(COC=O)cc1 + hydrogen atom, [H] | 112.6
C-C: COc1cc[c]cc1 + [CH2]OC=O | 103.3
C-O: methoxy radical, C[O] + O=COCc1cc[c]cc1 | 102.2
C-O: COc1ccc(C[O])cc1 + formyl radical, [CH]=O | 100.3
C-H: COc1ccc(CO[C]=O)cc1 + hydrogen atom, [H] | 98.5
C-H: [CH2]Oc1ccc(COC=O)cc1 + hydrogen atom, [H] | 97.8
C-H: COc1ccc([CH]OC=O)cc1 + hydrogen atom, [H] | 90.5
C-O: [CH2]c1ccc(OC)cc1 + [O]C=O | 79.1
C-O: methyl radical, [CH3] + [O]c1ccc(COC=O)cc1 | 65.7

## CC(=O)c1ccc2cccc(C(=O)O)c2c1

C-H: CC(=O)c1[c]cc2cccc(C(=O)O)c2c1 + hydrogen atom, [H] | 114.1
C-H: CC(=O)c1ccc2c[c]cc(C(=O)O)c2c1 + hydrogen atom, [H] | 113.3
C-H: CC(=O)c1ccc2[c]ccc(C(=O)O)c2c1 + hydrogen atom, [H] | 113.2
C-H: CC(=O)c1ccc2cc[c]c(C(=O)O)c2c1 + hydrogen atom, [H] | 113.2
C-H: CC(=O)c1c[c]c2cccc(C(=O)O)c2c1 + hydrogen atom, [H] | 113.0
C-H: CC(=O)c1[c]c2c(C(=O)O)cccc2cc1 + hydrogen atom, [H] | 111.1
O-H: CC(=O)c1ccc2cccc(C([O])=O)c2c1 + hydrogen atom, [H] | 108.8
C-O: CC(=O)c1ccc2cccc([C]=O)c2c1 + hydroxyl radical, [OH] | 107.7
C-C: CC(=O)c1ccc2ccc[c]c2c1 + O=[C]O | 105.0
C-C: acetyl radical, C[C]=O + O=C(O)c1cccc2cc[c]cc12 | 98.6
C-H: [CH2]C(=O)c1ccc2cccc(C(=O)O)c2c1 + hydrogen atom, [H] | 96.5
C-C: methyl radical, [CH3] + O=[C]c1ccc2cccc(C(=O)O)c2c1 | 85.9